Conformers (calculated, isolated molecules, atoms numbered as in the SMILES, hydrogens last, from a machine-learned potential, ±0.1 kcal/mol)

Cc1ccc(/N=C/C=C/CN)cc1

conformer: shape | energy above the lowest (kcal/mol)
1: C4-C5-N6-C7 43°; N6-C7-C8-C9 -180°; C8-C9-C10-N11 -1°; C9-C10-N11-H24 59° | 0.00
2: C4-C5-N6-C7 -42°; N6-C7-C8-C9 179°; C8-C9-C10-N11 -126°; C9-C10-N11-H24 68° | 0.18
3: C4-C5-N6-C7 140°; N6-C7-C8-C9 179°; C8-C9-C10-N11 -127°; C9-C10-N11-H24 177° | 1.85
4: C4-C5-N6-C7 -93°; N6-C7-C8-C9 -179°; C8-C9-C10-N11 -117°; C9-C10-N11-H24 53° | 1.97
5: C4-C5-N6-C7 -89°; N6-C7-C8-C9 179°; C8-C9-C10-N11 4°; C9-C10-N11-H24 -175° | 1.97

Cc1ccc(/N=C/C=C\CN)cc1

1: C4-C5-N6-C7 -40°; N6-C7-C8-C9 -179°; C8-C9-C10-N11 62°; C9-C10-N11-H24 171° | 0.00
2: C4-C5-N6-C7 -40°; N6-C7-C8-C9 -180°; C8-C9-C10-N11 -35°; C9-C10-N11-H24 -178° | 0.55
3: C4-C5-N6-C7 92°; N6-C7-C8-C9 -180°; C8-C9-C10-N11 -125°; C9-C10-N11-H24 -174° | 0.77
4: C4-C5-N6-C7 -89°; N6-C7-C8-C9 178°; C8-C9-C10-N11 -113°; C9-C10-N11-H24 54° | 0.91

Cc1ccc(/N=C\C=C\CN)cc1

1: C4-C5-N6-C7 93°; N6-C7-C8-C9 180°; C8-C9-C10-N11 0°; C9-C10-N11-H24 59° | 0.00
2: C4-C5-N6-C7 -91°; N6-C7-C8-C9 -180°; C8-C9-C10-N11 -124°; C9-C10-N11-H24 -174° | 0.40
3: C4-C5-N6-C7 -88°; N6-C7-C8-C9 -178°; C8-C9-C10-N11 -3°; C9-C10-N11-H24 175° | 0.42
4: C4-C5-N6-C7 -88°; N6-C7-C8-C9 -180°; C8-C9-C10-N11 126°; C9-C10-N11-H24 63° | 1.99

O=C(/C=C/c1cccs1)C[N+](=O)[O-]

1: O1-C2-C3-C4 2°; C3-C4-C5-C6 180°; O1-C2-C10-N11 -169°; C2-C10-N11-O12 -94° | 0.00
2: O1-C2-C3-C4 -171°; C3-C4-C5-C6 179°; O1-C2-C10-N11 -122°; C2-C10-N11-O12 -126° | 0.65
3: O1-C2-C3-C4 4°; C3-C4-C5-C6 2°; O1-C2-C10-N11 -166°; C2-C10-N11-O12 81° | 0.95
4: O1-C2-C3-C4 180°; C3-C4-C5-C6 179°; O1-C2-C10-N11 0°; C2-C10-N11-O12 -90° | 1.03
5: O1-C2-C3-C4 -180°; C3-C4-C5-C6 0°; O1-C2-C10-N11 -1°; C2-C10-N11-O12 -89° | 1.99

O=C(/C=C\c1cccs1)C[N+](=O)[O-]

1: O1-C2-C3-C4 -11°; C3-C4-C5-C6 4°; O1-C2-C10-N11 147°; C2-C10-N11-O12 102° | 0.00
2: O1-C2-C3-C4 -130°; C3-C4-C5-C6 30°; O1-C2-C10-N11 21°; C2-C10-N11-O12 -105° | 1.19
3: O1-C2-C3-C4 -129°; C3-C4-C5-C6 39°; O1-C2-C10-N11 -146°; C2-C10-N11-O12 -123° | 2.09
4: O1-C2-C3-C4 -136°; C3-C4-C5-C6 37°; O1-C2-C10-N11 -78°; C2-C10-N11-O12 -35° | 2.57
5: O1-C2-C3-C4 -163°; C3-C4-C5-C6 -93°; O1-C2-C10-N11 -114°; C2-C10-N11-O12 -174° | 2.66

COP(=O)(C/C=C\CSC)OC

1: C1-O2-P3-O4 50°; O2-P3-C5-C6 173°; P3-C5-C6-C7 -97°; C6-C7-C8-S9 -110°; C7-C8-S9-C10 66° | 0.00
2: C1-O2-P3-O4 -26°; O2-P3-C5-C6 -65°; P3-C5-C6-C7 135°; C6-C7-C8-S9 -113°; C7-C8-S9-C10 70° | 0.50
3: C1-O2-P3-O4 47°; O2-P3-C5-C6 -66°; P3-C5-C6-C7 -116°; C6-C7-C8-S9 121°; C7-C8-S9-C10 -66° | 0.56
4: C1-O2-P3-O4 -33°; O2-P3-C5-C6 180°; P3-C5-C6-C7 -100°; C6-C7-C8-S9 -110°; C7-C8-S9-C10 67° | 0.84
5: C1-O2-P3-O4 -31°; O2-P3-C5-C6 57°; P3-C5-C6-C7 -103°; C6-C7-C8-S9 -110°; C7-C8-S9-C10 65° | 0.97